Relaxed molecules, computed positions (Å). Atoms in no particular order

atom x y z
C1 -2.453 3.077 -0.520
N2 1.650 -1.394 0.460
O3 1.901 -2.982 -1.313
H4 -2.235 -0.397 0.964
H5 -4.366 0.787 0.728
C6 2.859 -0.623 0.259
H7 1.100 1.218 -0.032
H8 -2.557 4.076 -0.924
C9 0.249 0.568 0.125
H10 3.716 -1.264 0.444
H11 2.880 0.209 0.960
N12 -3.582 2.489 -0.117
C13 1.702 -2.773 0.072
C14 -1.066 1.195 0.069
H15 1.134 -2.646 -1.783
C16 0.441 -0.752 0.326
C17 -1.200 2.486 -0.448
C18 -3.452 1.257 0.389
H19 2.931 -0.229 -0.758
H20 2.554 -3.246 0.554
C21 -2.246 0.584 0.510
H22 0.781 -3.251 0.413
H23 -0.411 -1.415 0.422
H24 -0.330 3.025 -0.799

Bonds of each atom but hydrogen, with their lengths:
C1: H8 1.083, N12 1.335, C17 1.387
N2: C6 1.448, C13 1.433, C16 1.375
O3: C13 1.415, H15 0.960
C6: N2 1.448, H10 1.086, H11 1.088, H19 1.093
C9: H7 1.082, C14 1.458, C16 1.349
N12: C1 1.335, C18 1.338
C13: N2 1.433, O3 1.415, H20 1.087, H22 1.092
C14: C9 1.458, C17 1.397, C21 1.400
C16: N2 1.375, C9 1.349, H23 1.084
C17: C1 1.387, C14 1.397, H24 1.082
C18: H5 1.082, N12 1.338, C21 1.386
C21: H4 1.081, C14 1.400, C18 1.386

Double bond: C9=C16
Aromatic bonds: C1:N12, C1:C17, N12:C18, C14:C17, C14:C21, C18:C21

SMILES: CN(/C=C/c1ccncc1)CO

Atoms in the order of the SMILES: C6, N2, C16, C9, C14, C17, C1, N12, C18, C21, C13, O3


atom x y z
C1 0.651 0.130 0.943
C2 -2.496 0.500 -1.259
C3 1.472 -0.819 1.434
H4 -3.386 1.012 -0.887
C5 -2.223 0.975 -2.683
H6 -0.690 -1.204 -0.117
H7 3.252 -2.540 2.566
O8 -1.155 0.266 -3.284
H9 2.837 0.508 2.493
C10 -1.330 0.779 -0.368
H11 -0.407 0.305 -2.681
C12 2.618 -0.527 2.264
C13 3.408 -1.489 2.753
H14 -2.705 -0.571 -1.279
H15 -1.128 1.822 -0.134
Cl16 4.777 -1.151 3.741
H17 -3.093 0.796 -3.312
C18 -0.498 -0.159 0.112
H19 -2.023 2.052 -2.682
H20 0.848 1.172 1.176
H21 1.274 -1.860 1.203

Bonds of each atom but hydrogen, with their lengths:
C1: C3 1.347, C18 1.447, H20 1.086
C2: H4 1.092, C5 1.526, C10 1.494, H14 1.091
C3: C1 1.347, C12 1.445, H21 1.085
C5: C2 1.526, O8 1.416, H17 1.088, H19 1.095
O8: C5 1.416, H11 0.962
C10: C2 1.494, H15 1.088, C18 1.343
C12: C3 1.445, H9 1.082, C13 1.337
C13: H7 1.079, C12 1.337, Cl16 1.722
Cl16: C13 1.722
C18: C1 1.447, H6 1.087, C10 1.343

Double bonds: C1=C3, C10=C18, C12=C13

SMILES: OCC/C=C/C=C/C=C/Cl

Atoms in the order of the SMILES: O8, C5, C2, C10, C18, C1, C3, C12, C13, Cl16